# Calculated bond dissociation enthalpy by substituent (gas phase, 298.15 K, from a machine-learned potential, ±0.5 kcal/mol)

substituent: molecule, product, bond dissociation enthalpy (kcal/mol)
vinyl: C=CCNC(=O)OC[N+](=O)[O-], C=C[CH]NC(=O)OC[N+](=O)[O-] + [H], 81.0
formyl: O=CCNC(=O)OC[N+](=O)[O-], O=C[CH]NC(=O)OC[N+](=O)[O-] + [H], 81.4
acetyl: CC(=O)CNC(=O)OC[N+](=O)[O-], CC(=O)[CH]NC(=O)OC[N+](=O)[O-] + [H], 83.0
phenyl: O=C(NCc1ccccc1)OC[N+](=O)[O-], O=C(N[CH]c1ccccc1)OC[N+](=O)[O-] + [H], 84.2
mercapto: O=C(NCS)OC[N+](=O)[O-], O=C(N[CH]S)OC[N+](=O)[O-] + [H], 92.9
methylthio: CSCNC(=O)OC[N+](=O)[O-], CS[CH]NC(=O)OC[N+](=O)[O-] + [H], 93.7
cyclopropyl: O=C(NCC1CC1)OC[N+](=O)[O-], O=C(N[CH]C1CC1)OC[N+](=O)[O-] + [H], 94.1
methyl: CCNC(=O)OC[N+](=O)[O-], C[CH]NC(=O)OC[N+](=O)[O-] + [H], 94.4
acetamido: CC(=O)NCNC(=O)OC[N+](=O)[O-], CC(=O)N[CH]NC(=O)OC[N+](=O)[O-] + [H], 94.5
amino: NCNC(=O)OC[N+](=O)[O-], N[CH]NC(=O)OC[N+](=O)[O-] + [H], 94.6
dimethylamino: CN(C)CNC(=O)OC[N+](=O)[O-], CN(C)[CH]NC(=O)OC[N+](=O)[O-] + [H], 94.7
H: CNC(=O)OC[N+](=O)[O-], [CH2]NC(=O)OC[N+](=O)[O-] + [H], 95.1
hydroxymethyl: O=C(NCCO)OC[N+](=O)[O-], O=C(N[CH]CO)OC[N+](=O)[O-] + [H], 95.4
methylsulfonyl: CS(=O)(=O)CNC(=O)OC[N+](=O)[O-], CS(=O)(=O)[CH]NC(=O)OC[N+](=O)[O-] + [H], 95.5
isopropyl: CC(C)CNC(=O)OC[N+](=O)[O-], CC(C)[CH]NC(=O)OC[N+](=O)[O-] + [H], 95.5
benzyl: O=C(NCCc1ccccc1)OC[N+](=O)[O-], O=C(N[CH]Cc1ccccc1)OC[N+](=O)[O-] + [H], 95.7
tert-butyl: CC(C)(C)CNC(=O)OC[N+](=O)[O-], CC(C)(C)[CH]NC(=O)OC[N+](=O)[O-] + [H], 95.7
chloro: O=C(NCCl)OC[N+](=O)[O-], O=C(N[CH]Cl)OC[N+](=O)[O-] + [H], 96.1
trifluoromethyl: O=C(NCC(F)(F)F)OC[N+](=O)[O-], O=C(N[CH]C(F)(F)F)OC[N+](=O)[O-] + [H], 96.3
bromo: O=C(NCBr)OC[N+](=O)[O-], O=C(N[CH]Br)OC[N+](=O)[O-] + [H], 97.0

vinyl: C#CC(C=C)NC(=O)c1ccccc1, C#C[CH]C=C + [NH]C(=O)c1ccccc1, 71.1
phenyl: C#CC(NC(=O)c1ccccc1)c1ccccc1, C#C[CH]c1ccccc1 + [NH]C(=O)c1ccccc1, 72.0
cyano: C#CC(C#N)NC(=O)c1ccccc1, C#C[CH]C#N + [NH]C(=O)c1ccccc1, 72.8
formyl: C#CC(C=O)NC(=O)c1ccccc1, C#C[CH]C=O + [NH]C(=O)c1ccccc1, 75.5
methylthio: C#CC(NC(=O)c1ccccc1)SC, C#C[CH]SC + [NH]C(=O)c1ccccc1, 75.6
dimethylamino: C#CC(NC(=O)c1ccccc1)N(C)C, C#C[CH]N(C)C + [NH]C(=O)c1ccccc1, 76.7
carboxy: C#CC(NC(=O)c1ccccc1)C(=O)O, C#C[CH]C(=O)O + [NH]C(=O)c1ccccc1, 77.4
acetamido: C#CC(NC(C)=O)NC(=O)c1ccccc1, C#C[CH]NC(C)=O + [NH]C(=O)c1ccccc1, 77.9
methoxycarbonyl: C#CC(NC(=O)c1ccccc1)C(=O)OC, C#C[CH]C(=O)OC + [NH]C(=O)c1ccccc1, 77.9
amino: C#CC(N)NC(=O)c1ccccc1, C#C[CH]N + [NH]C(=O)c1ccccc1, 78.5
carbamoyl: C#CC(NC(=O)c1ccccc1)C(N)=O, C#C[CH]C(N)=O + [NH]C(=O)c1ccccc1, 78.6
cyclopropyl: C#CC(NC(=O)c1ccccc1)C1CC1, C#C[CH]C1CC1 + [NH]C(=O)c1ccccc1, 79.7
H: C#CCNC(=O)c1ccccc1, C#C[CH2] + [NH]C(=O)c1ccccc1, 81.1
chloro: C#CC(Cl)NC(=O)c1ccccc1, C#C[CH]Cl + [NH]C(=O)c1ccccc1, 81.2
bromo: C#CC(Br)NC(=O)c1ccccc1, C#C[CH]Br + [NH]C(=O)c1ccccc1, 82.2
trifluoromethyl: C#CC(NC(=O)c1ccccc1)C(F)(F)F, C#C[CH]C(F)(F)F + [NH]C(=O)c1ccccc1, 82.4
hydroxy: C#CC(O)NC(=O)c1ccccc1, C#C[CH]O + [NH]C(=O)c1ccccc1, 83.0
tert-butyl: C#CC(NC(=O)c1ccccc1)C(C)(C)C, C#C[CH]C(C)(C)C + [NH]C(=O)c1ccccc1, 83.2
methylsulfonyl: C#CC(NC(=O)c1ccccc1)S(C)(=O)=O, C#C[CH]S(C)(=O)=O + [NH]C(=O)c1ccccc1, 84.0
hydroxymethyl: C#CC(CO)NC(=O)c1ccccc1, C#C[CH]CO + [NH]C(=O)c1ccccc1, 84.3

vinyl: C=CCSCC(=O)O, C=C[CH]SCC(=O)O + [H], 85.3
carboxy: O=C(O)CSCC(=O)O, O=C(O)[CH]SCC(=O)O + [H], 86.4
cyano: N#CCSCC(=O)O, N#C[CH]SCC(=O)O + [H], 86.6
carbamoyl: NC(=O)CSCC(=O)O, NC(=O)[CH]SCC(=O)O + [H], 87.2
mercapto: O=C(O)CSCS, O=C(O)CS[CH]S + [H], 90.6
methylthio: CSCSCC(=O)O, CS[CH]SCC(=O)O + [H], 91.0
dimethylamino: CN(C)CSCC(=O)O, CN(C)[CH]SCC(=O)O + [H], 91.4
nitro: O=C(O)CSC[N+](=O)[O-], O=C(O)CS[CH][N+](=O)[O-] + [H], 91.7
amino: NCSCC(=O)O, N[CH]SCC(=O)O + [H], 91.9
methoxy: COCSCC(=O)O, CO[CH]SCC(=O)O + [H], 92.8
aminomethyl: NCCSCC(=O)O, NC[CH]SCC(=O)O + [H], 93.8
methyl: CCSCC(=O)O, C[CH]SCC(=O)O + [H], 94.0
cyclopropyl: O=C(O)CSCC1CC1, O=C(O)CS[CH]C1CC1 + [H], 94.1
benzyl: O=C(O)CSCCc1ccccc1, O=C(O)CS[CH]Cc1ccccc1 + [H], 94.2
chloro: O=C(O)CSCCl, O=C(O)CS[CH]Cl + [H], 94.4
ethyl: CCCSCC(=O)O, CC[CH]SCC(=O)O + [H], 94.4
hydroxymethyl: O=C(O)CSCCO, O=C(O)CS[CH]CO + [H], 94.6
H: CSCC(=O)O, [CH2]SCC(=O)O + [H], 94.8
bromo: O=C(O)CSCBr, O=C(O)CS[CH]Br + [H], 95.1
methylsulfonyl: CS(=O)(=O)CSCC(=O)O, CS(=O)(=O)[CH]SCC(=O)O + [H], 95.6